Bonds broken and formed, computed (isolated molecules, 298.15 K, bond dissociation enthalpies in kJ/mol, ±2 kJ/mol)

C=CC1CCSCC1 + F (hydrogen fluoride) → C=CF + C1CCSCC1: ΔH 53.7 kJ/mol
  broken: C-C in C=CC1CCSCC1 417.4, F-H in F (hydrogen fluoride) 570.3
  formed: C-F in C=CF 519.4, C-H in C1CCSCC1 414.6